**Computed bond dissociation enthalpy by substituent (isolated molecules, 298.15 K, ±0.5 kcal/mol)**

substituent: molecule | product | bond dissociation enthalpy (kcal/mol)
tert-butyl: CC(C)(C)CC(=O)OCB(O)O | CC(C)(C)CC(=O)O[CH]B(O)O + [H] | 90.8
H: CC(=O)OCB(O)O | CC(=O)O[CH]B(O)O + [H] | 91.6
trimethylsilyl: C[Si](C)(C)CC(=O)OCB(O)O | C[Si](C)(C)CC(=O)O[CH]B(O)O + [H] | 91.8
4-aminophenyl: Nc1ccc(CC(=O)OCB(O)O)cc1 | Nc1ccc(CC(=O)O[CH]B(O)O)cc1 + [H] | 92.6
vinyl: C=CCC(=O)OCB(O)O | C=CCC(=O)O[CH]B(O)O + [H] | 93.0
carbamoyl: NC(=O)CC(=O)OCB(O)O | NC(=O)CC(=O)O[CH]B(O)O + [H] | 94.5
methoxymethyl: COCCC(=O)OCB(O)O | COCCC(=O)O[CH]B(O)O + [H] | 94.7